Electron affinities of radicals (calculated, isolated molecules, 298.15 K, ±0.6 kcal/mol):

radical: anion, electron affinity (kcal/mol)
O=C([N]CCl)c1cccc(C(F)(F)F)c1: O=C([N-]CCl)c1cccc(C(F)(F)F)c1, 86.7